Deprotonation enthalpies of CC(CO)P(C)(C)=O, calculated (gas phase, 298.15 K, ±0.5 kcal/mol)

ion formed: atom | deprotonation enthalpy (kcal/mol)
- CC(C[O-])P(C)(C)=O: O | 363.2